**Geometry and vibrations of CP(C)[C@@]12CCCSCC[C@@H]1[C@@H](CO)[C@@H]2/N=C(\S)[C@H]1CCNCN1, C17H32N3OPS2, computed (isolated molecules, Å, at the energy minimum)**

Frequencies (harmonic, cm-1): 23, 26, 35, 37, 53, 63, 79, 88, 101, 116, 141, 148, 166, 173, 186, 192, 199, 201, 214, 231, 239, 253, 271, 287, 290, 299, 308, 316, 324, 356, 362, 381, 418, 429, 449, 463, 492, 503, 514, 543, 571, 590, 609, 624, 652, 688, 713, 723, 730, 740, 749, 780, 817, 822, 827, 848, 857, 875, 890, 904, 906, 919, 925, 935, 940, 956, 961, 983, 1016, 1023, 1032, 1041, 1052, 1075, 1083, 1103, 1111, 1117, 1127, 1137, 1144, 1149, 1160, 1171, 1175, 1190, 1194, 1200, 1222, 1238, 1245, 1251, 1262, 1269, 1281, 1286, 1300, 1310, 1316, 1318, 1320, 1329, 1333, 1355, 1356, 1364, 1382, 1385, 1391, 1392, 1401, 1414, 1429, 1446, 1459, 1460, 1469, 1470, 1472, 1478, 1481, 1483, 1486, 1489, 1504, 1507, 1510, 1519, 1546, 1676, 2667, 2901, 3003, 3005, 3014, 3017, 3022, 3030, 3034, 3036, 3039, 3046, 3048, 3051, 3054, 3056, 3062, 3072, 3074, 3078, 3081, 3095, 3096, 3101, 3107, 3110, 3112, 3122, 3128, 3532, 3542, 3851
Zero-point energy: 13.179 eV
Entropy at 298.15 K (vibrations below 60 cm^-1 counted as 60): 729.5 J/(mol K)
Rotational constants (GHz): 0.285, 0.126, 0.108

56
C17H32N3OPS2
H -1.96 2.83 2.01
C -1.97 -3.97 -1.03
C 0.71 1.09 0.49
C 1.65 4.39 0.34
C 0.52 -0.93 2.44
C 1.13 1.00 -1.64
C -0.01 3.58 2.44
H -3.48 -5.35 -0.32
H 3.77 0.52 1.18
H 1.56 -0.01 -3.48
H -2.42 -2.04 0.92
O 3.12 -0.21 -2.13
C -3.33 -2.10 0.31
H -4.03 -1.36 0.69
C -0.60 -1.86 -1.37
H 0.25 1.45 -2.11
C 2.09 0.58 -2.72
C 0.68 -0.03 -0.60
C -0.69 1.70 0.74
H 2.05 5.32 -0.07
H 3.52 -0.64 2.47
H 0.54 -1.63 1.60
H -1.35 -4.02 -0.12
N -3.07 -1.79 -1.08
C -1.94 -2.54 -1.61
H 0.41 3.57 -1.20
H 0.99 3.21 2.68
H 3.80 -0.38 -2.79
C -0.94 2.44 2.05
H -2.06 -2.62 -2.70
C 1.61 1.93 -0.50
C 3.08 -0.22 1.57
H 2.10 3.63 -1.62
H 2.39 4.02 1.05
H -4.03 -4.24 -1.56
H -0.92 1.72 2.88
H -0.94 2.36 -0.09
H 1.73 -1.94 -1.89
H 0.93 -1.43 3.32
H -1.55 -4.68 -1.74
H 1.48 -0.73 -0.41
H -0.40 4.05 3.35
S 0.77 -2.87 -1.92
N -0.56 -0.70 -0.85
H 2.96 -1.02 0.84
C -3.41 -4.32 -0.67
C 1.41 3.40 -0.80
S 0.18 4.92 1.24
P 1.51 0.58 2.10
H -0.51 -0.67 2.65
H -3.74 -3.83 1.28
H 2.52 1.46 -3.21
H -2.86 -0.80 -1.17
N -3.94 -3.43 0.37
H -1.41 0.88 0.69
H 2.66 1.74 -0.28